**Electron affinities of radicals, computed (isolated molecules, 298.15 K, from a machine-learned potential, ±2 kJ/mol)**

radical,anion,electron affinity (kJ/mol)
N#CN1CCC(C[O])C1,N#CN1CCC(C[O-])C1,243
CCCC(=N[O])Oc1ccccc1,CCCC(=N[O-])Oc1ccccc1,185
C=C[C](N)C(=O)OCC#N,C=C[C-](N)C(=O)OCC#N,171
C=CC([NH])C(=O)OCC#N,C=CC([NH-])C(=O)OCC#N,174
C=CC(N)C(=O)O[CH]C#N,C=CC(N)C(=O)O[CH-]C#N,182
O=C[CH]OC(F)(F)F,O=C[CH-]OC(F)(F)F,216
[O]B(OCCO)c1ccnnn1,[O-]B(OCCO)c1ccnnn1,403